Calculated positions (pm), relaxed positions (pm), forces (nN, ±0.014) and work on the way back, half of force times distance (zJ), distorted molecules. Atoms in the order of the SMILES, hydrogens last

C=CCCC(=O)/C=C(\O)P(C)C

atom	x (pm)	y (pm)	z (pm)	x0 (pm)	y0 (pm)	z0 (pm)	Fx (nN)	Fy (nN)	Fz (nN)	work (zJ)
C1	417.1	228.7	-99.6	428.2	229.1	-96.2	12.913	-0.683	-0.714	70
C2	299.6	186.4	-121.6	302.0	192.8	-118.7	-0.367	-3.249	-2.863	-15
C3	258.9	75.1	-209.1	262.2	80.8	-209.7	-0.751	3.665	-2.730	10
C4	187.6	-28.8	-129.3	190.8	-31.7	-135.7	1.314	-1.837	-6.725	26
C5	55.4	1.5	-86.8	53.7	5.6	-84.8	-2.482	4.019	0.225	11
O6	1.9	108.6	-128.8	-1.3	109.9	-122.2	-0.225	-2.321	1.509	4
C7	-4.6	-87.2	6.1	-11.7	-86.0	6.7	-6.917	1.063	2.711	26
C8	-135.2	-58.2	58.2	-136.7	-61.0	54.3	1.109	-0.408	-2.475	5
O9	-211.4	45.9	14.1	-205.6	47.9	20.3	3.180	0.202	0.250	10
P10	-223.9	-177.3	176.0	-218.3	-177.8	170.7	2.145	-2.163	-2.985	14
C11	-270.1	-64.6	300.5	-267.2	-56.0	299.1	4.730	9.170	-0.896	47
C12	-383.7	-198.7	85.4	-379.3	-193.2	83.4	3.055	0.883	-4.406	14
H13	457.0	304.7	-34.1	452.4	310.4	-29.2	-1.658	0.754	0.330	7
H14	519.8	179.8	-144.5	510.6	178.7	-145.0	-4.516	1.059	1.038	20
H15	229.8	241.1	-79.1	221.4	245.5	-69.0	-6.049	3.450	3.255	49
H16	194.6	125.3	-289.7	195.7	118.8	-287.4	0.785	-1.773	1.669	8
H17	349.1	44.6	-260.7	351.0	40.6	-258.6	0.070	-1.251	0.037	3
H18	251.5	-60.5	-57.5	250.5	-67.4	-51.5	2.550	-1.548	4.370	17
H19	179.1	-117.5	-194.7	176.8	-118.0	-201.5	-0.272	-0.020	0.252	-1
H20	31.3	-182.5	38.1	39.0	-176.0	38.1	1.217	-0.261	0.043	4
H21	-148.3	105.6	-41.2	-147.4	99.0	-41.5	-1.106	-1.766	0.657	5
H22	-335.4	-100.6	367.2	-334.1	-105.4	369.6	-3.746	-2.628	4.099	9
H23	-176.2	-21.0	359.6	-179.0	-22.8	353.7	-2.857	-2.082	-1.891	11
H24	-316.0	32.5	259.3	-317.5	30.2	255.8	0.706	-2.227	0.536	1
H25	-452.4	-243.9	149.0	-448.7	-245.6	149.0	-2.033	-1.387	1.507	-3
H26	-371.6	-255.2	-14.6	-366.6	-252.6	-6.9	-0.038	0.754	2.950	12
H27	-415.0	-100.4	53.6	-420.5	-95.8	57.4	-0.763	0.587	0.246	4

Sum of the work: 369 zJ. Energy above the relaxed shape: 372 zJ

N#CC/C=C/OCCF

atom	x (pm)	y (pm)	z (pm)	x0 (pm)	y0 (pm)	z0 (pm)	Fx (nN)	Fy (nN)	Fz (nN)	work (zJ)
N1	-401.2	3.0	174.2	-402.8	1.9	171.7	-8.851	4.477	-0.122	5
C2	-303.1	-49.0	175.4	-298.7	-48.1	175.2	11.397	-5.304	0.167	23
C3	-161.4	-113.4	173.5	-166.4	-111.6	176.4	-5.338	0.490	6.675	23
C4	-82.7	-59.2	69.9	-77.8	-58.2	67.5	8.088	3.221	2.509	18
C5	40.8	-2.4	95.1	39.0	-0.6	96.9	-4.768	-1.859	2.586	5
O6	124.8	47.7	9.3	129.1	51.5	11.1	1.911	2.068	-0.600	7
C7	88.2	55.1	-128.5	95.1	46.1	-126.2	8.930	-7.526	2.705	68
C8	208.9	110.8	-197.9	208.3	105.2	-204.6	1.116	-3.097	-3.933	22
F9	327.7	22.1	-202.4	317.2	20.1	-202.2	-3.910	1.859	0.791	19
H10	-184.8	-218.8	167.7	-181.5	-219.1	166.1	0.468	-0.697	-0.324	1
H11	-121.3	-95.9	282.1	-121.4	-94.5	274.2	-0.724	-0.376	-3.318	13
H12	-108.5	-68.6	-25.9	-112.9	-68.3	-34.1	-2.192	-0.716	-5.614	28
H13	74.0	10.2	199.8	73.1	9.9	199.0	-0.054	-0.260	-1.116	1
H14	82.8	-53.3	-155.4	78.6	-57.6	-156.9	-1.043	1.465	-0.868	0
H15	6.1	108.4	-138.7	3.7	103.4	-144.3	-6.309	3.975	-1.397	2
H16	177.8	119.0	-304.2	178.5	119.2	-308.4	0.761	0.406	0.838	-1
H17	245.2	201.7	-160.5	239.1	200.4	-161.7	0.515	1.875	1.018	-3

Sum of the work: 228 zJ. Energy above the relaxed shape: 226 zJ

C/N=C(/CN)c1cccs1

atom	x (pm)	y (pm)	z (pm)	x0 (pm)	y0 (pm)	z0 (pm)	Fx (nN)	Fy (nN)	Fz (nN)	work (zJ)
C1	98.0	17.4	-215.8	98.0	17.4	-215.8	0.020	-0.022	0.027	0
N2	117.2	-74.4	-105.2	117.2	-74.4	-105.2	-0.017	0.044	-0.012	0
C3	56.0	-58.7	5.4	56.0	-58.7	5.4	0.161	0.105	-0.054	0
C4	85.7	-156.1	118.4	85.7	-156.1	118.4	8.185	4.288	-2.431	0
N5	185.1	-257.5	91.5	185.1	-257.5	91.5	0.175	0.031	0.015	0
C6	-44.5	45.3	36.3	-44.5	45.3	36.3	0.022	-0.043	-0.048	0
C7	-147.2	92.1	-42.0	-147.2	92.1	-42.0	-0.021	-0.029	-0.063	0
C8	-228.1	188.2	23.7	-228.1	188.2	23.7	-0.036	0.045	0.006	0
C9	-185.5	213.7	151.0	-185.5	213.7	151.0	-0.016	0.011	0.015	0
S10	-48.9	120.0	191.8	-48.9	120.0	191.8	0.003	0.007	0.012	0
H11	66.2	117.3	-185.4	66.2	117.3	-185.4	-0.010	0.011	0.004	0
H12	23.6	-23.3	-284.4	23.6	-23.3	-284.4	-0.019	-0.005	-0.024	0
H13	191.7	24.5	-270.6	191.7	24.5	-270.6	0.001	-0.001	-0.002	0
H14	3.0	-198.4	143.4	-8.3	-204.2	146.8	-8.637	-4.488	2.596	66
H15	116.7	-98.5	206.1	116.7	-98.5	206.1	0.151	0.096	-0.038	0
H16	157.0	-309.6	9.4	157.0	-309.6	9.4	-0.011	-0.011	-0.032	0
H17	271.4	-212.2	64.1	271.4	-212.2	64.1	0.006	-0.030	-0.019	0
H18	-165.3	56.9	-142.4	-165.3	56.9	-142.4	0.015	0.014	0.049	0
H19	-313.6	236.3	-21.3	-313.6	236.3	-21.3	0.018	-0.012	0.007	0
H20	-227.0	282.8	222.4	-227.0	282.8	222.4	0.012	-0.012	-0.008	0

Sum of the work: 66 zJ. Energy above the relaxed shape: 58 zJ

c1csc([C@@H]2O[C@H]2c2cccs2)c1

atom	x (pm)	y (pm)	z (pm)	x0 (pm)	y0 (pm)	z0 (pm)	Fx (nN)	Fy (nN)	Fz (nN)	work (zJ)
C1	380.4	93.3	-125.8	380.4	93.3	-125.8	11.227	-4.445	-2.196	0
C2	419.4	-20.6	-61.5	419.4	-20.6	-61.5	2.386	-2.314	0.565	0
S3	297.3	-80.6	42.6	297.3	-80.6	42.6	1.315	-2.971	1.556	0
C4	190.4	47.0	-0.6	190.4	47.0	-0.6	-5.589	-9.453	9.543	0
C5	54.0	54.5	53.8	54.0	54.5	53.8	-0.116	0.572	-0.304	0
O6	30.7	-9.6	179.7	30.7	-9.6	179.7	0.224	0.066	-0.138	0
C7	-34.0	-63.5	64.0	-34.0	-63.5	64.0	0.037	0.002	-0.092	0
C8	-180.6	-52.2	59.0	-180.6	-52.2	59.0	-0.001	0.004	-0.022	0
C9	-267.1	-125.6	-17.5	-267.1	-125.6	-17.5	0.011	-0.048	-0.026	0
C10	-402.1	-84.1	-2.4	-402.1	-84.1	-2.4	-0.010	-0.022	-0.018	0
C11	-414.7	19.5	85.5	-414.7	19.5	85.5	-0.019	0.025	0.033	0
S12	-263.7	66.7	151.1	-263.7	66.7	151.1	-0.018	0.020	0.007	0
C13	263.5	106.2	-78.8	248.4	132.4	-90.5	-11.471	23.125	-11.284	456
H14	443.3	147.5	-194.5	443.3	147.5	-194.5	-0.752	0.335	0.117	0
H15	514.3	-71.1	-67.8	514.3	-71.1	-67.8	0.055	-0.296	0.188	0
H16	5.5	151.0	43.0	5.5	151.0	43.0	0.066	0.014	-0.034	0
H17	6.4	-158.2	29.9	6.4	-158.2	29.9	0.008	-0.005	0.005	0
H18	-234.8	-206.0	-82.1	-234.8	-206.0	-82.1	-0.006	0.021	0.012	0
H19	-485.7	-129.5	-53.5	-485.7	-129.5	-53.5	0.024	0.013	0.012	0
H20	-504.9	69.2	117.2	-504.9	69.2	117.2	0.033	-0.018	-0.006	0
H21	198.0	219.6	-129.5	198.0	219.6	-129.5	2.597	-4.631	2.084	0

Sum of the work: 456 zJ. Energy above the relaxed shape: 513 zJ

OCC[C@@H](Br)CCC1CCC1

atom	x (pm)	y (pm)	z (pm)	x0 (pm)	y0 (pm)	z0 (pm)	Fx (nN)	Fy (nN)	Fz (nN)	work (zJ)
O1	-140.0	405.2	190.6	-140.0	405.2	190.6	-0.020	-0.066	0.024	0
C2	-129.1	406.2	49.0	-129.1	406.2	49.0	0.033	0.044	-0.066	0
C3	-38.7	295.3	-2.8	-38.7	295.3	-2.8	-0.146	0.156	0.181	0
C4	-70.2	157.1	50.8	-70.2	157.1	50.8	0.263	-0.562	-2.093	0
Br5	-259.8	114.0	16.6	-259.8	114.0	16.6	-0.228	0.092	0.069	0
C6	16.0	48.6	-21.5	18.2	49.3	-8.5	3.014	1.035	15.066	102
C7	2.3	-88.5	54.0	2.3	-88.5	54.0	-0.141	0.519	-2.051	0
C8	99.5	-188.5	-4.6	99.5	-188.5	-4.6	-0.059	-0.172	0.134	0
C9	84.9	-337.8	32.6	84.9	-337.8	32.6	0.041	-0.052	-0.019	0
C10	122.7	-373.1	-112.9	122.7	-373.1	-112.9	0.024	-0.003	0.006	0
C11	83.0	-229.4	-152.9	83.0	-229.4	-152.9	-0.013	0.001	0.014	0
H12	-208.1	341.8	214.0	-208.1	341.8	214.0	0.011	0.037	-0.010	0
H13	-227.6	398.8	3.0	-227.6	398.8	3.0	-0.001	-0.011	0.012	0
H14	-86.6	502.7	22.0	-86.6	502.7	22.0	0.001	0.036	0.004	0
H15	-42.2	294.2	-111.9	-42.2	294.2	-111.9	-0.005	0.016	-0.019	0
H16	64.3	316.7	26.9	64.3	316.7	26.9	0.002	-0.007	-0.006	0
H17	-63.8	156.5	159.4	-63.8	156.5	159.4	0.391	-0.464	-0.228	0
H18	0.6	43.8	-116.3	0.6	43.8	-116.3	-1.658	-0.464	-9.491	0
H19	121.6	83.0	4.8	121.6	83.0	4.8	-1.561	-0.538	-1.372	0
H20	-99.7	-124.3	38.1	-99.7	-124.3	38.1	-0.019	-0.199	0.097	0
H21	16.9	-81.3	162.2	16.9	-81.3	162.2	0.094	0.625	-0.246	0
H22	202.4	-156.1	13.2	202.4	-156.1	13.2	-0.010	-0.006	-0.010	0
H23	146.7	-376.9	113.1	146.7	-376.9	113.1	0.020	-0.022	0.005	0
H24	-19.5	-361.9	52.8	-19.5	-361.9	52.8	-0.020	0.009	0.004	0
H25	70.5	-455.6	-160.7	70.5	-455.6	-160.7	-0.008	-0.004	-0.001	0
H26	230.1	-388.5	-123.1	230.1	-388.5	-123.1	-0.006	0.001	0.002	0
H27	143.4	-178.3	-227.7	143.4	-178.3	-227.7	0.017	0.015	-0.011	0
H28	-22.0	-224.1	-182.2	-22.0	-224.1	-182.2	-0.013	-0.015	0.004	0

Sum of the work: 102 zJ. Energy above the relaxed shape: 92 zJ